**Geometry and vibrations of c1nc2c([nH]1)[C@@H]1CCCC[C@H]1NC2, C10H15N3 (calculated, gas phase, Å, at the energy minimum)**

28
c1nc2c([nH]1)[C@@H]1CCCC[C@H]1NC2
H -2.080 -1.626 0.578
C 1.872 -0.396 -1.364
H 3.004 2.051 -3.051
C -1.822 -0.148 2.134
H -1.089 0.069 2.917
C 0.879 0.517 -1.166
C -0.347 0.298 -0.353
H -2.342 1.939 1.936
H -2.860 0.936 0.593
N 2.871 0.124 -2.160
C 1.832 -1.761 -0.757
C -0.056 -0.926 0.538
C -1.312 -1.318 1.296
C -0.787 1.480 0.508
N 0.511 -2.058 -0.188
H -2.748 -0.425 2.640
H -1.187 0.035 -1.012
H -0.980 2.359 -0.112
H 0.775 2.504 -1.942
H 2.577 -1.843 0.038
H 2.074 -2.523 -1.497
H -0.121 -2.315 -0.938
C 2.471 1.340 -2.444
H 0.025 1.743 1.193
H 0.705 -0.618 1.265
C -2.040 1.109 1.296
N 1.268 1.634 -1.871
H -1.095 -2.182 1.924

Frequencies (harmonic, cm-1): 78, 114, 178, 219, 238, 273, 326, 374, 384, 421, 429, 477, 495, 534, 545, 663, 680, 731, 771, 815, 818, 822, 858, 882, 912, 952, 959, 969, 1000, 1060, 1073, 1077, 1099, 1117, 1128, 1152, 1159, 1188, 1226, 1229, 1254, 1272, 1280, 1296, 1311, 1330, 1350, 1366, 1368, 1377, 1386, 1392, 1398, 1407, 1482, 1487, 1489, 1492, 1495, 1498, 1508, 1521, 1647, 2967, 3000, 3016, 3017, 3021, 3026, 3033, 3060, 3078, 3083, 3093, 3095, 3259, 3497, 3678
Zero-point energy: 650.5 kJ/mol
Entropy at 298.15 K (vibrations below 60 cm^-1 counted as 60): 412.1 J/(mol K)
Rotational constants (GHz): 1.606, 0.631, 0.472